## Deprotonation enthalpies, computed (gas phase, 298.15 K, from a machine-learned potential, ±0.5 kcal/mol)

### NC(=O)N1CCC(Br)C1

| ion formed | atom | deprotonation enthalpy (kcal/mol) |
| --- | --- | --- |
| [NH-]C(=O)N1CCC(Br)C1 | N | 356.6 |

### NC(=O)N1CCC(C(=O)O)C1

| ion formed | atom | deprotonation enthalpy (kcal/mol) |
| --- | --- | --- |
| NC(=O)N1CCC(C(=O)[O-])C1 | O | 335.1 |
| [NH-]C(=O)N1CCC(C(=O)O)C1 | N | 357.9 |
| NC(=O)N1CC[C-](C(=O)O)C1 | C | 358.0 |